**Computed reaction energies (isolated molecules, 298.15 K, machine-learned potential, ±0.7 kcal/mol)**

reaction: type | heat of reaction (kcal/mol) | Gibbs energy of reaction (kcal/mol)
- COC(=O)CC(=O)OCS + O -> COC(=O)CC(=O)O + OCS: hydrolysis of the C(=O)-O bond | 2.7 | 1.3
- COC(=O)CC(=O)OCS + ClCl -> O=C(CC(=O)OCCl)OCS + Cl: chlorination of a saturated carbon | -27.8 | -26.9
- COC(=O)CC(=O)OCSC + ClCl -> COC(=O)C(Cl)C(=O)OCSC + Cl: chlorination of a saturated carbon | -20.9 | -20.4
- COC(=O)CC(=O)OCSC + O -> COC(=O)CC(=O)O + CSCO: hydrolysis of the C(=O)-O bond | 2.5 | 0.8
- COC(=O)CC(=O)OC[N+](=O)[O-] + ClCl -> COC(=O)C(Cl)C(=O)OC[N+](=O)[O-] + Cl: chlorination of a saturated carbon | -21.0 | -20.4
- COC(=O)CC(=O)OC[N+](=O)[O-] + O -> CO + O=C(O)CC(=O)OC[N+](=O)[O-]: hydrolysis of the C(=O)-O bond | 5.4 | 4.0
- COC(=O)CC(=O)OCc1ccccc1 + ClCl -> COC(=O)CC(=O)OCc1ccc(Cl)cc1 + Cl: chlorination of the aromatic ring | -29.6 | -28.8
- COC(=O)CC(=O)OCc1ccccc1 + O -> COC(=O)CC(=O)O + OCc1ccccc1: hydrolysis of the C(=O)-O bond | 4.8 | 2.4
- COC(=O)CN(C)C + C -> CCN(C)C + COC=O: exchange of groups with methane | 7.9 | 5.9
- COC(=O)CN(C)C + O -> CN(C)CC(=O)O + CO: hydrolysis of the C(=O)-O bond | 3.7 | 3.0
- COC(=O)CNC(C)=O + O -> CC(=O)O + COC(=O)CN: hydrolysis of the C(=O)-N bond | 5.5 | 4.1
- COC(=O)CNC(C)=O + C -> CC + COC(=O)CNC=O: exchange of groups with methane | 8.9 | 8.8
- COC(=O)CN[N+](=O)[O-] + C -> CCN[N+](=O)[O-] + COC=O: exchange of groups with methane | 7.5 | 5.5
- COC(=O)CN[N+](=O)[O-] + ClCl -> COC(=O)C(Cl)N[N+](=O)[O-] + Cl: chlorination of a saturated carbon | -25.5 | -25.0
- COC(=O)COC(=O)CBr + O -> COC(=O)CO + O=C(O)CBr: hydrolysis of the C(=O)-O bond | 2.0 | 0.0
- COC(=O)COC(=O)CBr + C -> CBr + COC(=O)COC(C)=O: exchange of groups with methane | -1.3 | -3.3
- COC(=O)COC(=O)CC#N + ClCl -> N#CCC(=O)OCC(=O)OCCl + Cl: chlorination of a saturated carbon | -27.5 | -26.6
- COC(=O)COC(=O)CC#N + O -> CO + N#CCC(=O)OCC(=O)O: hydrolysis of the C(=O)-O bond | 5.4 | 4.1
- COC(=O)COC(=O)CC(=O)OC + ClCl -> COC(=O)COC(=O)CC(=O)OCCl + Cl: chlorination of a saturated carbon | -26.3 | -25.6
- COC(=O)COC(=O)CC(=O)OC + C -> CCC(=O)OCC(=O)OC + COC=O: exchange of groups with methane | 5.9 | 3.3
- COC(=O)COC(=O)CC(=O)OO + O -> COC(=O)CO + O=C(O)CC(=O)OO: hydrolysis of the C(=O)-O bond | 3.0 | -0.3
- COC(=O)COC(=O)CC(=O)OO + CSC -> COC(=O)COC(=O)CC(=O)O + CS(C)=O: oxidation of dimethyl sulfide by the hydroperoxide | -46.9 | -48.0
- COC(=O)COC(=O)CC(C)(C)C + O -> CC(C)(C)CC(=O)O + COC(=O)CO: hydrolysis of the C(=O)-O bond | 2.3 | 0.0
- COC(=O)COC(=O)CC(C)(C)C + ClCl -> COC(=O)C(Cl)OC(=O)CC(C)(C)C + Cl: chlorination of a saturated carbon | -25.2 | -24.5